Computed positions (Å) and forces (kcal/mol/Å, ±0.2), one bond to hydrogen stretched or pressed. Atoms in the order of the SMILES, hydrogens last

molecule               bond     relaxed length (Å)  length (Å)  force on H, away from its neighbour (kcal/mol/Å)  energy above the relaxed shape (kcal/mol)
CO[C@H]1N[C@@H]1C1CC1  C7–H16   1.079               0.949       155.5                                             8.9
CC#CCOCc1ccccc1        C12–H24  1.082               1.407       -109.4                                            23.9

CO[C@H]1N[C@@H]1C1CC1

Positions:
C1 2.229 -0.137 -2.362
O2 0.895 -0.498 -2.042
C3 0.625 -0.305 -0.700
N4 0.227 1.030 -0.246
C5 -0.771 -0.067 -0.329
C6 -1.357 -0.529 0.960
C7 -1.922 0.490 1.910
C8 -0.652 -0.240 2.253
H9 2.416 0.916 -2.142
H10 2.358 -0.314 -3.425
H11 2.942 -0.748 -1.804
H12 1.294 -0.826 -0.024
H13 0.120 1.620 -1.065
H14 -1.454 -0.020 -1.168
H15 -1.882 -1.472 0.896
H16 -1.830 1.400 1.657
H17 -2.821 0.240 2.451
H18 0.261 0.331 2.192
H19 -0.690 -0.995 3.023

Forces:
C1 0.1 -0.1 -0.3
O2 -0.1 0.1 0.6
C3 0.2 -0.3 -1.0
N4 0.1 1.1 -0.2
C5 -1.4 -0.2 -0.3
C6 0.0 -1.1 1.4
C7 -15.0 -145.0 40.6
C8 -1.1 -1.7 -0.5
H9 0.0 -0.1 0.0
H10 0.1 0.0 0.1
H11 -0.2 0.2 0.0
H12 0.2 -0.2 0.4
H13 0.2 -0.4 0.4
H14 0.4 0.1 0.1
H15 0.3 -0.2 0.0
H16 15.2 149.1 -41.3
H17 0.6 -1.8 0.1
H18 0.2 0.4 0.0
H19 0.2 0.0 -0.2

CC#CCOCc1ccccc1

Positions:
C1 -1.994 1.625 3.496
C2 -1.511 1.708 2.121
C3 -1.117 1.790 0.983
C4 -0.623 1.875 -0.396
O5 0.789 1.938 -0.480
C6 1.434 0.789 0.055
C7 1.088 -0.473 -0.689
C8 0.393 -1.504 -0.063
C9 0.065 -2.663 -0.762
C10 0.426 -2.794 -2.098
C11 1.114 -1.763 -2.733
C12 1.443 -0.611 -2.032
H13 -1.460 0.853 4.046
H14 -1.854 2.572 4.014
H15 -3.055 1.380 3.513
H16 -1.002 1.023 -0.967
H17 -0.984 2.788 -0.864
H18 2.497 1.006 -0.029
H19 1.182 0.677 1.113
H20 0.103 -1.394 0.973
H21 -0.474 -3.458 -0.267
H22 0.171 -3.691 -2.643
H23 1.396 -1.862 -3.772
H24 2.133 0.436 -2.671

Forces:
C1 -0.2 -0.1 -0.3
C2 -0.3 0.0 1.1
C3 0.4 0.1 -0.8
C4 0.2 0.3 0.2
O5 0.2 -0.8 0.6
C6 -0.5 1.9 0.6
C7 4.6 7.4 -3.0
C8 0.1 -1.5 -2.6
C9 -0.1 -0.4 0.1
C10 -0.7 0.9 2.6
C11 4.5 5.7 -5.8
C12 45.5 67.8 -42.7
H13 0.2 -0.1 0.1
H14 0.0 0.0 0.0
H15 0.1 0.1 0.0
H16 -0.2 -0.2 -0.3
H17 0.0 -0.2 -0.1
H18 -0.1 -0.5 -0.4
H19 -0.1 -0.1 0.1
H20 0.1 0.5 0.3
H21 0.0 0.0 0.0
H22 0.3 0.2 -0.4
H23 -0.2 -0.3 0.3
H24 -53.7 -80.9 50.3